Calculated conformers (isolated molecules, atoms numbered as in the SMILES, hydrogens last, from a machine-learned potential, ±0.1 kcal/mol)

**C#C/C=C\C(=C)C(=O)OC**

conformer  shape                                                  ΔE (kcal/mol)
1          C3-C4-C5-C6 -16°; C4-C5-C7-O8 3°; C5-C7-O9-C10 -180°   0.00
2          C3-C4-C5-C6 30°; C4-C5-C7-O8 -179°; C5-C7-O9-C10 180°  0.52
3          C3-C4-C5-C6 150°; C4-C5-C7-O8 144°; C5-C7-O9-C10 178°  2.02
4          C3-C4-C5-C6 150°; C4-C5-C7-O8 -39°; C5-C7-O9-C10 177°  2.98

**C#C/C=C/C(=C)C(F)(F)F**

conformer  shape                               ΔE (kcal/mol)
1          C3-C4-C5-C6 -180°; C4-C5-C7-F8 60°  0.00
2          C3-C4-C5-C6 32°; C4-C5-C7-F8 60°    1.54